Enthalpies of homolysis, computed (isolated molecules, 298.15 K, some bonds left out, from a machine-learned potential, ±0.02 eV):

CN(C)C(N)C(=O)OCF:

bond	radicals formed	enthalpy of homolysis (eV)
C-F	[CH2]OC(=O)C(N)N(C)C + [F] (fluorine atom)	4.992
N-H	CN(C)C([NH])C(=O)OCF + [H] (hydrogen atom)	4.479
C-H	CN(C)C(N)C(=O)O[CH]F + [H] (hydrogen atom)	4.417
C-O	CN(C)C(N)[C]=O + [O]CF	4.076
C-H	[CH2]N(C)C(N)C(=O)OCF + [H] (hydrogen atom)	4.048
C-C	CN(C)[CH]N + O=[C]OCF	3.685
C-N	[CH3] (methyl radical) + C[N]C(N)C(=O)OCF	3.477
C-H	CN(C)[C](N)C(=O)OCF + [H] (hydrogen atom)	3.382
C-N	CN(C)[CH]C(=O)OCF + [NH2] (amino radical)	2.988
C-N	C[N]C + N[CH]C(=O)OCF	2.636

CC(=N)OCS:

bond	radicals formed	enthalpy of homolysis (eV)
N-H	CC(=[N])OCS + [H] (hydrogen atom)	4.282
C-O	C[C]=N + [O]CS	4.252
C-H	CC(=N)O[CH]S + [H] (hydrogen atom)	4.205
C-H	[CH2]C(=N)OCS + [H] (hydrogen atom)	4.175
C-C	[CH3] (methyl radical) + N=[C]OCS	4.165
S-H	CC(=N)OC[S] + [H] (hydrogen atom)	3.801
C-S	[CH2]OC(C)=N + [SH] (sulfanyl radical)	3.249
C-O	CC(=N)[O] + [CH2]S	3.233